Calculated conformers (gas phase, atoms numbered as in the SMILES, hydrogens last, ±0.4 kJ/mol)

CC(C)(C)[C@@H]1C(=O)OC[C@H]1c1ccco1:

conformer  shape                                   energy above the lowest (kJ/mol)
1          C1-C2-C5-C6 -70°; C9-C10-C11-C12 -108°  0.00
2          C1-C2-C5-C6 171°; C9-C10-C11-C12 70°    3.68
3          C1-C2-C5-C6 -61°; C9-C10-C11-C12 -124°  6.64

C=C(C)[C@@H]1[C@H]2[C@H](B(O)O)[C@@H]12:

conformer  shape                                                                   energy above the lowest (kJ/mol)
1          C1-C2-C4-C5 34°; C5-C6-B7-O8 147°; C6-B7-O8-H19 0°; C6-B7-O9-H20 -180°  0.00
2          C1-C2-C4-C5 35°; C5-C6-B7-O8 147°; C6-B7-O8-H19 180°; C6-B7-O9-H20 0°   0.83
3          C1-C2-C4-C5 35°; C5-C6-B7-O8 147°; C6-B7-O8-H19 0°; C6-B7-O9-H20 0°     8.15

FC(F)(F)COc1nnsn1:

conformer  shape                                                 energy above the lowest (kJ/mol)
1          F1-C2-C5-O6 60°; C2-C5-O6-C7 -180°; C5-O6-C7-N8 180°  0.00
2          F1-C2-C5-O6 179°; C2-C5-O6-C7 -95°; C5-O6-C7-N8 176°  1.52

N#C[C@@H]1CCC=C[C@@H]1B(O)O:

conformer  shape                                                                                     energy above the lowest (kJ/mol)
1          C7-C8-B9-O10 26°; C8-B9-O10-H20 176°; C8-B9-O11-H21 -1°; hydrogen bond O11-H···N1 2.23 Å  0.00
2          C7-C8-B9-O10 87°; C8-B9-O10-H20 -175°; C8-B9-O11-H21 0°; hydrogen bond O11-H···N1 2.24 Å  0.44
3          C7-C8-B9-O10 -3°; C8-B9-O10-H20 -3°; C8-B9-O11-H21 6°                                     7.19

C=C(F)N1[C@@H](Br)CC[C@@H]1C(C)(C)NO:

conformer  shape                                                                             energy above the lowest (kJ/mol)
1          C1-C2-N4-C5 -137°; C8-C9-C10-C11 59°; C9-C10-N13-O14 -61°; C10-N13-O14-H30 -121°  0.00
2          C1-C2-N4-C5 -146°; C8-C9-C10-C11 68°; C9-C10-N13-O14 87°; C10-N13-O14-H30 -112°   3.21
3          C1-C2-N4-C5 77°; C8-C9-C10-C11 69°; C9-C10-N13-O14 -52°; C10-N13-O14-H30 -125°    9.66
4          C1-C2-N4-C5 55°; C8-C9-C10-C11 65°; C9-C10-N13-O14 -174°; C10-N13-O14-H30 -125°   9.97
5          C1-C2-N4-C5 31°; C8-C9-C10-C11 -166°; C9-C10-N13-O14 88°; C10-N13-O14-H30 -131°   14.85

O=C(Cc1cccc(Br)c1)[C@@H]1CCC[C@@H]2CCCC[C@@H]2C1:

conformer  shape                                                                                           energy above the lowest (kJ/mol)
1          O1-C2-C3-C4 -100°; C2-C3-C4-C5 66°; O1-C2-C11-C12 24°; C14 on C15 axial; C21 on C20 equatorial  0.00
2          O1-C2-C3-C4 134°; C2-C3-C4-C5 99°; O1-C2-C11-C12 39°; C14 on C15 axial; C21 on C20 equatorial   0.13
3          O1-C2-C3-C4 113°; C2-C3-C4-C5 121°; O1-C2-C11-C12 83°; C14 on C15 equatorial; C21 on C20 axial  1.12
4          O1-C2-C3-C4 70°; C2-C3-C4-C5 -56°; O1-C2-C11-C12 13°; C14 on C15 axial; C21 on C20 equatorial   2.67
5          O1-C2-C3-C4 -79°; C2-C3-C4-C5 52°; O1-C2-C11-C12 116°; C14 on C15 equatorial; C21 on C20 axial  3.24